# Electron affinities of radicals, computed (isolated molecules, 298.15 K, from a machine-learned potential, ±0.5 kcal/mol)

radical: anion, electron affinity (kcal/mol)
C#CCC(C[NH])CC1CC1: C#CCC(C[NH-])CC1CC1, 23.3
CC(=O)[C]1CCCC(Cl)O1: CC(=O)[C-]1CCCC(Cl)O1, 37.0
N#C[CH]NC(=O)CF: N#C[CH-]NC(=O)CF, 39.0
N#CCNC(=O)[CH]F: N#CCNC(=O)[CH-]F, 44.9
[CH2]C(=O)C1CCCC(Cl)O1: [CH2-]C(=O)C1CCCC(Cl)O1, 47.8
[CH2]C(=O)Nc1cccc(C(N)=O)c1: [CH2-]C(=O)Nc1cccc(C(N)=O)c1, 50.9
C=CC(=O)C=CC[O]: C=CC(=O)C=CC[O-], 56.0
COC(=O)[CH]NS(=O)(=O)CC(F)(F)F: COC(=O)[CH-]NS(=O)(=O)CC(F)(F)F, 56.1
[CH2]S(=O)(=O)c1nc(Cc2ccccc2)c[nH]1: [CH2-]S(=O)(=O)c1nc(Cc2ccccc2)c[nH]1, 60.0
CC(=O)[N]c1cccc(C(N)=O)c1: CC(=O)[N-]c1cccc(C(N)=O)c1, 69.0
[C]#CCC(CN)CC1CC1: [C-]#CCC(CN)CC1CC1, 71.0
COC(=O)CNS(=O)(=O)[CH]C(F)(F)F: COC(=O)CNS(=O)(=O)[CH-]C(F)(F)F, 71.0
[NH]C(=O)c1cccnn1: [NH-]C(=O)c1cccnn1, 73.4
CC(=O)Nc1cccc(C([NH])=O)c1: CC(=O)Nc1cccc(C([NH-])=O)c1, 73.6
CS(=O)(=O)C1=NC(Cc2ccccc2)=C[N]1: CS(=O)(=O)c1nc(Cc2ccccc2)c[n-]1, 80.7
COC(=O)C[N]S(=O)(=O)CC(F)(F)F: COC(=O)C[N-]S(=O)(=O)CC(F)(F)F, 85.1
N#CC[N]C(=O)CF: N#CC[N-]C(=O)CF, 85.2